# Calculated isomers of C10H11NO2S (gas phase, 298.15 K, ±1 kJ/mol)

isomer	enthalpy above the lowest of these (kJ/mol)
CS(=O)(=O)/C=C\C=C\c1ccncc1	7.3
CS(=O)(=O)/C=C/C=C/c1ccncc1	0.0
CS(=O)(=O)/C=C\C=C/c1ccncc1	20.9
CS(=O)(=O)/C=C/C=C\c1ccncc1	10.2